# Calculated proton affinities (gas phase, 298.15 K, ±0.02 eV)

## CN(C)CNS(=O)(=O)CS(C)(=O)=O

ion formed: atom | proton affinity (eV)
- C[NH+](C)CNS(=O)(=O)CS(C)(=O)=O: N | 9.890

## CN(C)CNS(C)(=O)=O

- C[NH+](C)CNS(C)(=O)=O: N | 9.939

## CN(C)CS(=O)(=O)NCC(=O)O

- C[NH+](C)CS(=O)(=O)NCC(=O)O: N | 9.972

## CN(C)CS(=O)(=O)NCC(C)(C)C

- C[NH+](C)CS(=O)(=O)NCC(C)(C)C: N | 9.742

## CN(C)CS(=O)(=O)NCC1CC1

- C[NH+](C)CS(=O)(=O)NCC1CC1: N | 9.753

## CN(C)CS(=O)(=O)NCC=O

- C[NH+](C)CS(=O)(=O)NCC=O: N | 9.867

## CN(C)CS(=O)(=O)NCCO

- C[NH+](C)CS(=O)(=O)NCCO: N | 9.880
- CN(C)CS(=O)(=[OH+])NCCO: O | 9.039

## CN(C)CS(=O)(=O)NCCc1ccccc1

- C[NH+](C)CS(=O)(=O)NCCc1ccccc1: N | 9.988